Geometry (calculated, gas phase, Å, at the energy minimum):

COC(=O)[C@@H]1CS[C@H]2CCO[C@H]2C1, C9H14O3S

Rotational constants (GHz): 1.523, 0.423, 0.362

27
C9H14O3S
C -0.251 -2.273 3.765
O -0.159 -1.838 2.404
C 0.524 -0.696 2.228
O 1.034 -0.083 3.133
C 0.540 -0.285 0.776
C 1.569 0.811 0.552
S 1.762 1.174 -1.203
C 0.049 1.572 -1.635
C -0.121 1.324 -3.132
C -0.374 -0.186 -3.190
O -0.852 -0.572 -1.897
C -0.973 0.583 -1.082
C -0.860 0.187 0.376
H 0.740 -2.457 4.171
H -0.831 -3.188 3.739
H -0.748 -1.519 4.370
H 0.792 -1.160 0.176
H 2.553 0.503 0.901
H 1.294 1.713 1.100
H -0.182 2.596 -1.341
H -0.988 1.878 -3.492
H 0.746 1.624 -3.718
H -1.119 -0.448 -3.942
H 0.542 -0.741 -3.388
H -1.965 1.035 -1.232
H -1.585 -0.603 0.570
H -1.136 1.049 0.990

COC(=O)[C@@H]1CSC[C@@H]1CCO, C8H14O3S

Rotational constants (GHz): 1.086, 0.653, 0.475

26
C8H14O3S
C 2.297 1.495 -2.066
O 1.700 1.301 -0.774
C 0.387 1.065 -0.799
O -0.257 1.028 -1.823
C -0.213 0.915 0.575
C 0.769 0.716 1.723
S -0.271 0.268 3.151
C -1.763 -0.034 2.135
C -1.275 -0.191 0.696
C -0.762 -1.616 0.474
C -0.195 -1.925 -0.902
O -1.113 -1.689 -1.949
H 1.838 2.343 -2.566
H 3.347 1.680 -1.873
H 2.165 0.605 -2.675
H -0.737 1.863 0.741
H 1.326 1.621 1.949
H 1.475 -0.083 1.508
H -2.441 0.812 2.234
H -2.259 -0.931 2.499
H -2.093 0.008 0.002
H -0.009 -1.857 1.230
H -1.605 -2.288 0.647
H 0.057 -2.985 -0.944
H 0.740 -1.378 -1.071
H -1.110 -0.742 -2.124

COC(=O)[C@@H]1CSC[C@H]1CCO, C8H14O3S

Rotational constants (GHz): 1.094, 0.634, 0.473

26
C8H14O3S
C -0.915 1.083 -2.774
O -0.722 0.859 -1.367
C -1.097 -0.369 -0.945
O -1.553 -1.202 -1.683
C -0.921 -0.537 0.543
C -2.055 0.189 1.273
S -1.543 0.288 3.017
C 0.192 -0.124 2.654
C 0.382 -0.000 1.144
C 1.654 -0.718 0.703
C 2.036 -0.527 -0.758
O 2.221 0.834 -1.103
H -0.324 0.374 -3.348
H -1.964 0.968 -3.029
H -0.581 2.098 -2.955
H -0.997 -1.608 0.741
H -2.995 -0.350 1.199
H -2.184 1.193 0.870
H 0.397 -1.144 2.982
H 0.846 0.555 3.195
H 0.455 1.063 0.902
H 2.481 -0.357 1.319
H 1.547 -1.789 0.901
H 1.301 -0.999 -1.418
H 2.990 -1.018 -0.945
H 1.350 1.238 -1.118

COC(=O)[C@@H]1CSC[C@@]2(S(N)(=O)=O)C[C@@](NN)(N(C)C)OC[C@@H]12, C12H24N4O5S2

Rotational constants (GHz): 0.280, 0.226, 0.159

47
C12H24N4O5S2
C 2.341 -1.896 4.039
O 1.163 -1.467 3.345
C 1.229 -0.217 2.855
O 2.184 0.503 2.996
C -0.049 0.169 2.146
C -1.155 0.316 3.212
S -2.817 0.062 2.543
C -2.483 0.722 0.907
C -1.467 -0.122 0.098
S -2.461 -1.395 -0.752
N -3.089 -0.535 -1.988
O -1.574 -2.424 -1.224
O -3.560 -1.783 0.074
C -0.755 0.841 -0.876
C 0.531 0.336 -1.547
N 0.330 -0.680 -2.582
N -0.618 -0.174 -3.577
N 1.220 1.434 -2.193
C 2.526 1.025 -2.722
C 1.390 2.637 -1.384
O 1.374 -0.215 -0.552
C 0.797 -1.263 0.215
C -0.424 -0.814 1.017
H 2.142 -2.916 4.347
H 2.523 -1.260 4.900
H 3.203 -1.854 3.378
H 0.164 1.145 1.713
H -1.034 -0.447 3.979
H -1.077 1.294 3.684
H -2.100 1.738 1.009
H -3.433 0.786 0.381
H -2.431 -0.448 -2.774
H -3.999 -0.902 -2.231
H -1.456 1.217 -1.619
H -0.471 1.687 -0.257
H -0.144 -1.470 -2.159
H -0.386 -0.680 -4.425
H -0.295 0.777 -3.750
H 2.872 1.797 -3.407
H 2.427 0.087 -3.255
H 3.266 0.899 -1.927
H 0.448 3.160 -1.242
H 2.052 3.308 -1.926
H 1.845 2.427 -0.408
H 0.535 -2.111 -0.414
H 1.588 -1.592 0.886
H -0.870 -1.703 1.470

COC(=O)[C@@H]1CSC[C@@]2(S(N)(=O)=O)C[C@](NN)(N(C)C)OC[C@H]12, C12H24N4O5S2

Rotational constants (GHz): 0.316, 0.189, 0.183

47
C12H24N4O5S2
C -0.442 -3.929 2.867
O 0.337 -2.735 2.690
C -0.366 -1.601 2.723
O -1.554 -1.576 2.952
C 0.517 -0.402 2.443
C 0.160 0.768 3.367
S 0.734 2.341 2.694
C -0.464 2.365 1.342
C -0.422 1.097 0.439
S -2.157 0.571 0.194
N -2.818 0.625 1.689
O -2.175 -0.767 -0.304
O -2.797 1.625 -0.538
C 0.139 1.517 -0.940
C 0.832 0.411 -1.761
N 2.278 0.519 -1.556
N 2.892 1.641 -2.186
N 0.480 0.547 -3.162
C 1.264 -0.320 -4.041
C -0.942 0.320 -3.429
O 0.482 -0.889 -1.346
C 0.637 -1.200 0.030
C 0.548 0.014 0.952
H -1.210 -3.989 2.101
H 0.262 -4.748 2.775
H -0.910 -3.929 3.848
H 1.533 -0.728 2.665
H -0.918 0.832 3.505
H 0.623 0.640 4.344
H -0.251 3.250 0.746
H -1.444 2.491 1.789
H -2.754 -0.258 2.184
H -3.737 1.039 1.651
H 0.906 2.263 -0.731
H -0.633 2.018 -1.515
H 2.695 -0.313 -1.954
H 2.990 2.373 -1.497
H 2.288 1.983 -2.929
H 0.923 -0.155 -5.061
H 2.320 -0.063 -4.002
H 1.138 -1.382 -3.805
H -1.138 0.581 -4.468
H -1.572 0.943 -2.802
H -1.228 -0.722 -3.261
H 1.604 -1.684 0.199
H -0.152 -1.918 0.239
H 1.504 0.532 0.859

COC(=O)[C@@H]1CSCC[C@@H]1[C@H](C)[C@@H]1C[C@H]2CCCCCC[C@H]2C1, C20H34O2S

Rotational constants (GHz): 0.428, 0.118, 0.100

57
C20H34O2S
C 4.679 -0.701 -1.370
O 4.020 -0.407 -0.134
C 3.934 -1.450 0.710
O 4.396 -2.535 0.462
C 3.265 -1.055 2.008
C 3.113 -2.256 2.931
S 2.788 -1.736 4.630
C 1.371 -0.657 4.319
C 1.632 0.370 3.225
C 1.963 -0.240 1.852
C 0.760 -1.005 1.251
C 1.134 -1.931 0.093
C -0.342 -0.009 0.840
C -1.713 -0.680 0.589
C -2.344 0.098 -0.575
C -3.048 1.343 -0.031
C -3.678 2.321 -1.028
C -4.417 1.680 -2.213
C -3.645 1.685 -3.533
C -2.392 0.815 -3.627
C -1.235 1.209 -2.696
C -1.109 0.332 -1.459
C -0.044 0.784 -0.457
H 4.681 0.228 -1.928
H 4.136 -1.473 -1.911
H 5.694 -1.044 -1.188
H 3.987 -0.377 2.477
H 2.323 -2.923 2.588
H 4.035 -2.831 2.963
H 0.497 -1.268 4.092
H 1.179 -0.157 5.268
H 2.467 1.002 3.535
H 0.759 1.019 3.146
H 2.193 0.586 1.175
H 0.330 -1.639 2.034
H 1.780 -2.745 0.416
H 1.648 -1.394 -0.704
H 0.244 -2.385 -0.339
H -0.467 0.700 1.657
H -1.580 -1.724 0.301
H -2.338 -0.671 1.483
H -3.077 -0.519 -1.097
H -2.361 1.896 0.616
H -3.841 0.976 0.628
H -2.925 3.010 -1.411
H -4.378 2.941 -0.465
H -5.345 2.229 -2.384
H -4.718 0.660 -1.962
H -4.329 1.374 -4.327
H -3.366 2.718 -3.759
H -2.048 0.863 -4.662
H -2.660 -0.231 -3.449
H -0.292 1.128 -3.242
H -1.319 2.260 -2.414
H -0.821 -0.666 -1.814
H 0.968 0.627 -0.831
H -0.147 1.858 -0.280